Enthalpies of isomers (calculated, isolated molecules, 298.15 K, ±0.9 kJ/mol)

C8H14O3:

{"isomer": "COC(=O)/C=C(/O)CC(C)C", "enthalpy_above_the_lowest_of_these_kj_per_mol": 36}
{"isomer": "COC(=O)/C=C(\\O)CC(C)C", "enthalpy_above_the_lowest_of_these_kj_per_mol": 0}

C6H9NO3:

{"isomer": "C=C[C@H](O)O/C=C\\C(N)=O", "enthalpy_above_the_lowest_of_these_kj_per_mol": 1}
{"isomer": "C=C[C@H](O)O/C=C/C(N)=O", "enthalpy_above_the_lowest_of_these_kj_per_mol": 0}

C9H16O3:

{"isomer": "O=C(O)C[C@@H]1CC[C@H](CO)CC1", "enthalpy_above_the_lowest_of_these_kj_per_mol": 7}
{"isomer": "O=C(O)C[C@@H]1CC[C@@H](CO)CC1", "enthalpy_above_the_lowest_of_these_kj_per_mol": 0}